# Computed conformers of CC(=O)OCC(=N)[C@@H]1CO1 (isolated molecules, atoms numbered as in the SMILES, hydrogens last, ±0.004 eV)

conformer: shape, ΔE (eV)
- 1: C1-C2-O4-C5 -178°; C2-O4-C5-C6 79°; O4-C5-C6-N7 23°; C5-C6-C8-C9 51°, 0.000
- 2: C1-C2-O4-C5 -178°; C2-O4-C5-C6 -94°; O4-C5-C6-N7 -123°; C5-C6-C8-C9 -111°; hydrogen bond N7-H···O10 2.26 Å, 0.019
- 3: C1-C2-O4-C5 179°; C2-O4-C5-C6 71°; O4-C5-C6-N7 -160°; C5-C6-C8-C9 -113°; hydrogen bond N7-H···O10 2.27 Å, 0.029
- 4: C1-C2-O4-C5 171°; C2-O4-C5-C6 -72°; O4-C5-C6-N7 -9°; C5-C6-C8-C9 -111°; hydrogen bond N7-H···O10 2.28 Å, 0.033
- 5: C1-C2-O4-C5 -176°; C2-O4-C5-C6 64°; O4-C5-C6-N7 52°; C5-C6-C8-C9 -109°; hydrogen bond N7-H···O10 2.27 Å, 0.070